## Effects of one substituent (calculated, isolated molecules, 298.15 K, from a machine-learned potential, ±0.5 kcal/mol)

### Bond dissociation enthalpy

{"substituent": "carbamoyl", "molecule": "NC(=O)COCCl", "product": "NC(=O)C[O] + [CH2]Cl", "bond_dissociation_enthalpy_kcal_per_mol": 85.1}
{"substituent": "methoxy", "molecule": "COCOCCl", "product": "COC[O] + [CH2]Cl", "bond_dissociation_enthalpy_kcal_per_mol": 85.3}
{"substituent": "mercapto", "molecule": "SCOCCl", "product": "[O]CS + [CH2]Cl", "bond_dissociation_enthalpy_kcal_per_mol": 86.3}
{"substituent": "difluoromethyl", "molecule": "FC(F)COCCl", "product": "[O]CC(F)F + [CH2]Cl", "bond_dissociation_enthalpy_kcal_per_mol": 86.5}
{"substituent": "acetamido", "molecule": "CC(=O)NCOCCl", "product": "CC(=O)NC[O] + [CH2]Cl", "bond_dissociation_enthalpy_kcal_per_mol": 86.6}
{"substituent": "hydroxymethyl", "molecule": "OCCOCCl", "product": "[O]CCO + [CH2]Cl", "bond_dissociation_enthalpy_kcal_per_mol": 86.7}
{"substituent": "aminomethyl", "molecule": "NCCOCCl", "product": "NCC[O] + [CH2]Cl", "bond_dissociation_enthalpy_kcal_per_mol": 86.8}
{"substituent": "cyano", "molecule": "N#CCOCCl", "product": "N#CC[O] + [CH2]Cl", "bond_dissociation_enthalpy_kcal_per_mol": 87.8}

{"substituent": "tert-butyl", "molecule": "CC(CS)CC(C)(C)C", "product": "C[CH]CC(C)(C)C + [CH2]S", "bond_dissociation_enthalpy_kcal_per_mol": 80.1}
{"substituent": "methylthio", "molecule": "CSCC(C)CS", "product": "C[CH]CSC + [CH2]S", "bond_dissociation_enthalpy_kcal_per_mol": 81.6}
{"substituent": "methyl", "molecule": "CCC(C)CS", "product": "C[CH]CC + [CH2]S", "bond_dissociation_enthalpy_kcal_per_mol": 81.8}
{"substituent": "formyl", "molecule": "CC(CS)CC=O", "product": "C[CH]CC=O + [CH2]S", "bond_dissociation_enthalpy_kcal_per_mol": 82.6}
{"substituent": "carboxy", "molecule": "CC(CS)CC(=O)O", "product": "C[CH]CC(=O)O + [CH2]S", "bond_dissociation_enthalpy_kcal_per_mol": 82.8}
{"substituent": "methoxycarbonyl", "molecule": "COC(=O)CC(C)CS", "product": "C[CH]CC(=O)OC + [CH2]S", "bond_dissociation_enthalpy_kcal_per_mol": 82.9}
{"substituent": "amino", "molecule": "CC(CN)CS", "product": "C[CH]CN + [CH2]S", "bond_dissociation_enthalpy_kcal_per_mol": 83.4}
{"substituent": "methoxy", "molecule": "COCC(C)CS", "product": "C[CH]COC + [CH2]S", "bond_dissociation_enthalpy_kcal_per_mol": 83.6}

### Loss of water

{"substituent": "cyano", "molecule": "COC(O)CC#N", "product": "COC=CC#N + O", "reaction_enthalpy_kcal_per_mol": 12.6}
{"substituent": "dihydroxyboryl", "molecule": "COC(O)CB(O)O", "product": "COC=CB(O)O + O", "reaction_enthalpy_kcal_per_mol": 13.4}
{"substituent": "2-thienyl", "molecule": "COC(O)Cc1cccs1", "product": "COC=Cc1cccs1 + O", "reaction_enthalpy_kcal_per_mol": 13.4}
{"substituent": "phenyl", "molecule": "COC(O)Cc1ccccc1", "product": "COC=Cc1ccccc1 + O", "reaction_enthalpy_kcal_per_mol": 14.0}
{"substituent": "ethyl", "molecule": "CCCC(O)OC", "product": "CCC=COC + O", "reaction_enthalpy_kcal_per_mol": 15.3}
{"substituent": "allyl", "molecule": "C=CCCC(O)OC", "product": "C=CCC=COC + O", "reaction_enthalpy_kcal_per_mol": 15.7}
{"substituent": "H", "molecule": "COC(C)O", "product": "C=COC + O", "reaction_enthalpy_kcal_per_mol": 16.1}
{"substituent": "fluoro", "molecule": "COC(O)CF", "product": "COC=CF + O", "reaction_enthalpy_kcal_per_mol": 18.8}